Reaction thermochemistry (computed, gas phase, 298.15 K, from a machine-learned potential, ±0.6 kcal/mol)

reaction	heat of reaction (kcal/mol)	Gibbs energy of reaction (kcal/mol)
CCc1cc(O)[nH]n1 + chlorine (ClCl) ⇌ Oc1cc(CCCl)n[nH]1 + hydrogen chloride (Cl)	-28.9	-28.1
CCc1cc(O)[nH]n1 + nitric acid (O[N+](=O)[O-]) ⇌ CCc1n[nH]c(O)c1[N+](=O)[O-] + water (O)	-36.3	-33.7